# Calculated vibrations (isolated molecules, harmonic)

## CN(C)c1onnc1NC(=O)c1ccccc1, C11H12N4O2

Harmonic vibrations (cm^-1): 26, 32, 38, 75, 85, 130, 140, 160, 185, 193, 239, 274, 299, 356, 376, 386, 410, 420, 477, 495, 519, 617, 625, 641, 666, 684, 702, 720, 725, 794, 811, 864, 915, 948, 961, 996, 997, 1014, 1018, 1048, 1090, 1099, 1122, 1132, 1176, 1176, 1192, 1200, 1222, 1282, 1302, 1331, 1332, 1353, 1432, 1454, 1455, 1481, 1493, 1498, 1507, 1513, 1521, 1539, 1549, 1630, 1652, 1682, 1751, 3019, 3037, 3112, 3117, 3163, 3171, 3179, 3189, 3199, 3209, 3215, 3629
Zero-point energy: 595 kJ/mol
Entropy at 298.15 K (vibrations below 60 cm^-1 counted as 60): 526.4 J/(mol K)
Rotational constants (GHz): 1.109, 0.241, 0.223

## CCO[C@H]1CC[C@H]2C[C@H]3N[C@H](NN)CC[C@@H]3[C@H](Cl)[C@@H]2C1, C15H28ClN3O

Harmonic vibrations (cm^-1): 28, 33, 44, 53, 83, 100, 136, 147, 176, 181, 201, 215, 224, 251, 261, 283, 311, 338, 351, 369, 382, 396, 407, 439, 460, 479, 509, 521, 551, 585, 598, 614, 633, 699, 720, 778, 790, 800, 823, 848, 864, 882, 886, 893, 905, 936, 957, 970, 976, 986, 1016, 1037, 1053, 1071, 1075, 1086, 1093, 1106, 1112, 1130, 1135, 1143, 1154, 1158, 1160, 1168, 1179, 1188, 1189, 1211, 1228, 1242, 1256, 1260, 1277, 1287, 1300, 1302, 1308, 1312, 1322, 1338, 1339, 1350, 1362, 1368, 1370, 1375, 1385, 1392, 1393, 1396, 1398, 1404, 1409, 1412, 1414, 1443, 1479, 1485, 1490, 1492, 1494, 1496, 1501, 1502, 1508, 1515, 1534, 1669, 2982, 2985, 2990, 2991, 2995, 3007, 3021, 3032, 3034, 3034, 3037, 3042, 3042, 3048, 3050, 3070, 3074, 3079, 3083, 3084, 3093, 3106, 3127, 3134, 3430, 3509, 3513, 3558
Zero-point energy: 1139 kJ/mol
Entropy at 298.15 K (vibrations below 60 cm^-1 counted as 60): 594.8 J/(mol K)
Rotational constants (GHz): 0.614, 0.156, 0.148

## CCO[C@H]1CC[C@H]2C[C@H]3N[C@@H](NN)CC[C@H]3[C@H](Cl)[C@H]2C1, C15H28ClN3O

Harmonic vibrations (cm^-1): 25, 38, 44, 74, 89, 112, 124, 132, 158, 160, 190, 201, 237, 250, 257, 278, 296, 318, 331, 372, 382, 396, 413, 430, 452, 474, 494, 514, 529, 537, 569, 604, 649, 670, 775, 789, 798, 802, 809, 841, 883, 896, 903, 916, 926, 950, 954, 961, 982, 1000, 1012, 1030, 1036, 1064, 1069, 1090, 1106, 1110, 1119, 1126, 1137, 1142, 1145, 1156, 1159, 1173, 1181, 1196, 1211, 1215, 1218, 1241, 1244, 1258, 1267, 1289, 1295, 1313, 1317, 1331, 1334, 1340, 1347, 1349, 1356, 1359, 1364, 1374, 1376, 1386, 1388, 1393, 1401, 1405, 1410, 1418, 1420, 1424, 1479, 1486, 1486, 1493, 1495, 1501, 1502, 1504, 1509, 1515, 1520, 1691, 2922, 2975, 3000, 3014, 3018, 3020, 3022, 3028, 3032, 3034, 3038, 3038, 3041, 3041, 3055, 3070, 3079, 3080, 3086, 3089, 3094, 3110, 3117, 3131, 3422, 3471, 3545, 3570
Zero-point energy: 1139 kJ/mol
Entropy at 298.15 K (vibrations below 60 cm^-1 counted as 60): 598.8 J/(mol K)
Rotational constants (GHz): 0.563, 0.150, 0.135